Bonds broken and formed (calculated, gas phase, 298.15 K, bond dissociation enthalpies in kcal/mol, ±0.5 kcal/mol)

O=C(C=CCC1CC1)CS + N (ammonia) → NC(=O)C=CCC1CC1 + CS (methanethiol)
Broken: C-C in O=C(C=CCC1CC1)CS 76.0, N-H in N (ammonia) 107.2
Formed: C-N in NC(=O)C=CCC1CC1 97.6, C-H in CS (methanethiol) 94.8
ΔH = 183.2 - 192.4 = -9.2 kcal/mol

C=CC(C#N)OCC=CC(F)(F)F + [H][H] (hydrogen) → C#N (hydrogen cyanide) + C=CCOCC=CC(F)(F)F
Broken: C-C in C=CC(C#N)OCC=CC(F)(F)F 98.0, H-H in [H][H] (hydrogen) 104.1
Formed: C-H in C#N (hydrogen cyanide) 126.3, C-H in C=CCOCC=CC(F)(F)F 81.1
ΔH = 202.1 - 207.4 = -5.3 kcal/mol

C#CCCCCC#N + ClCl (chlorine) → C#CCCC(Cl)CC#N + Cl (hydrogen chloride)
Broken: C-H in C#CCCCCC#N 100.5, Cl-Cl in ClCl (chlorine) 57.8
Formed: C-Cl in C#CCCC(Cl)CC#N 85.0, H-Cl in Cl (hydrogen chloride) 103.0
ΔH = 158.3 - 188.0 = -29.7 kcal/mol

O=CCNc1cccc([N+](=O)[O-])c1 + N (ammonia) → Nc1cccc([N+](=O)[O-])c1 + NCC=O
Broken: C-N in O=CCNc1cccc([N+](=O)[O-])c1 103.0, N-H in N (ammonia) 107.2
Formed: C-N in Nc1cccc([N+](=O)[O-])c1 105.5, N-H in NCC=O 100.8
ΔH = 210.2 - 206.3 = 3.9 kcal/mol

COCCCO + N (ammonia) → COCN + CCO (ethanol)
Broken: C-C in COCCCO 88.6, N-H in N (ammonia) 107.2
Formed: C-N in COCN 87.9, C-H in CCO (ethanol) 101.9
ΔH = 195.8 - 189.8 = 6.0 kcal/mol

CCC(Cl)c1ccc(C#N)cc1 + Cl (hydrogen chloride) → CC(Cl)C(Cl)c1ccc(C#N)cc1 + [H][H] (hydrogen)
Broken: C-H in CCC(Cl)c1ccc(C#N)cc1 97.9, Cl-H in Cl (hydrogen chloride) 103.0
Formed: C-Cl in CC(Cl)C(Cl)c1ccc(C#N)cc1 82.1, H-H in [H][H] (hydrogen) 104.1
ΔH = 200.9 - 186.2 = 14.7 kcal/mol